Computed reaction thermochemistry (gas phase, 298.15 K, machine-learned potential, ±0.03 eV):

| reaction | heat of reaction (eV) |
| --- | --- |
| CC1CCCC1Cl + FC(F)F = FC(F)(F)C1CCCC1Cl + C | -0.360 |
| FC(F)(F)C1=CCCC1 + Cl = FC(F)(F)C1CCCC1Cl | -0.632 |
| FC(F)(F)C1C=CCC1 + Cl = FC(F)(F)C1CCCC1Cl | -0.568 |
| OC1CCCC1C(F)(F)F + Cl = FC(F)(F)C1CCCC1Cl + O | -0.181 |